Conformers of CS(=O)(=O)c1ccc(-c2ccccc2)[nH]1 (calculated, gas phase, atoms numbered as in the SMILES, hydrogens last, ±0.1 kcal/mol):

| conformer | shape | ΔE (kcal/mol) |
| --- | --- | --- |
| 1 | C1-S2-C5-C6 82°; C7-C8-C9-C10 28° | 0.00 |
| 2 | C1-S2-C5-C6 80°; C7-C8-C9-C10 152° | 0.05 |